Conformers (computed, isolated molecules, atoms numbered as in the SMILES, hydrogens last, from a machine-learned potential, ±0.1 kcal/mol):

C=C[C@@H](S/C=C\C#N)C(C)=O

conformer: shape, ΔE (kcal/mol)
1: C1-C2-C3-S4 109°; C2-C3-S4-C5 64°; C3-S4-C5-C6 -172°; C2-C3-C9-C10 149°, 0.00
2: C1-C2-C3-S4 123°; C2-C3-S4-C5 -177°; C3-S4-C5-C6 -177°; C2-C3-C9-C10 -40°, 0.20
3: C1-C2-C3-S4 113°; C2-C3-S4-C5 -67°; C3-S4-C5-C6 -166°; C2-C3-C9-C10 153°, 1.57
4: C1-C2-C3-S4 124°; C2-C3-S4-C5 -63°; C3-S4-C5-C6 -177°; C2-C3-C9-C10 -61°, 2.12

C[C@@H](Cc1ccco1)OC(=O)CCC(=O)O

1: C1-C2-C3-C4 -63°; C2-C3-C4-C5 -89°; C1-C2-O9-C10 84°; C2-O9-C10-O11 -1°; O9-C10-C12-C13 -160°, 0.00
2: C1-C2-C3-C4 55°; C2-C3-C4-C5 87°; C1-C2-O9-C10 158°; C2-O9-C10-O11 0°; O9-C10-C12-C13 164°, 0.01
3: C1-C2-C3-C4 178°; C2-C3-C4-C5 -98°; C1-C2-O9-C10 143°; C2-O9-C10-O11 -8°; O9-C10-C12-C13 167°; hydrogen bond O16-H···O11 1.81 Å, 0.20
4: C1-C2-C3-C4 -177°; C2-C3-C4-C5 91°; C1-C2-O9-C10 85°; C2-O9-C10-O11 0°; O9-C10-C12-C13 168°, 0.28
5: C1-C2-C3-C4 -177°; C2-C3-C4-C5 -110°; C1-C2-O9-C10 84°; C2-O9-C10-O11 -1°; O9-C10-C12-C13 -175°, 0.41